# Computed isomers (gas phase, 298.15 K)

## C12H19N (±0.6 kcal/mol)

| isomer | enthalpy above the lowest of these (kcal/mol) |
| --- | --- |
| Cc1cccc(NCC(C)(C)C)c1 | 0.0 |
| CN(C)c1ccc(C(C)(C)C)cc1 | 10.4 |
| CC(C)(C)c1ccc(C2CCC2)[nH]1 | 20.1 |

## C17H28N2OS (±0.3 kcal/mol)

| isomer | enthalpy above the lowest of these (kcal/mol) |
| --- | --- |
| C[C@]12CCSC[C@@]13[C@H](C(=O)[C@@H]1CCCCN1)CCN[C@H]3C2 | 0.0 |
| C[C@]12CCSC[C@]13[C@H](C(=O)[C@@H]1CCCCN1)CCN[C@H]3C2 | 3.4 |
| C[C@]12CCSC[C@]13[C@H](C2)NCC[C@@H]3C(=O)[C@@H]1CCCCN1 | 6.4 |
| C[C@]12CCSC[C@]13[C@@H](C2)NCC[C@H]3C(=O)[C@H]1CCCCN1 | 36.7 |

## C5H4N6O2 (±0.6 kcal/mol)

| isomer | enthalpy above the lowest of these (kcal/mol) |
| --- | --- |
| O=C(Nc1nnc[nH]1)c1nnco1 | 0.0 |
| O=C(Oc1c[nH]cn1)c1nn[nH]n1 | 11.6 |
| O=C(Nc1nnno1)c1c[nH]cn1 | 12.9 |
| O=C(Nc1conn1)n1cncn1 | 16.7 |
| O=C(Oc1nnc[nH]1)n1ccnn1 | 19.3 |
| O=C(Nc1c[nH]nn1)c1ncno1 | 20.3 |
| O=C(Cc1conn1)n1cnnn1 | 52.9 |
| c1nncc(OCc2nnno2)n1 | 61.3 |
| O=C(Cc1nnn[nH]1)c1cnon1 | 62.5 |
| O=C(Cn1nccn1)c1nnon1 | 69.9 |

## C10H19ClSi (±0.2 kcal/mol)

| isomer | enthalpy above the lowest of these (kcal/mol) |
| --- | --- |
| C[Si](C)(C)[C@H]1C=CCC[C@@H]1CCl | 0.0 |
| C[Si](C)(C)[C@H]1C=CCC[C@H]1CCl | 1.6 |

## C9H8O2S (±0.2 kcal/mol)

| isomer | enthalpy above the lowest of these (kcal/mol) |
| --- | --- |
| O=C(O)/C=C/C=C/c1cccs1 | 0.0 |
| O=C(O)/C=C\C=C\c1cccs1 | 1.3 |
| O=C(O)/C=C/C=C\c1cccs1 | 2.7 |
| O=C(O)/C=C\C=C/c1cccs1 | 4.5 |

## C10H9NS (±0.2 kcal/mol)

| isomer | enthalpy above the lowest of these (kcal/mol) |
| --- | --- |
| C#CC/N=C/C=C/c1cccs1 | 0.0 |
| C#CC/N=C\C=C\c1cccs1 | 2.5 |
| C#CC/N=C/C=C\c1cccs1 | 3.5 |
| C#CC/N=C\C=C/c1cccs1 | 6.1 |

## C8H14O3 (±0.2 kcal/mol)

| isomer | enthalpy above the lowest of these (kcal/mol) |
| --- | --- |
| O[C@H](C[C@H]1CO1)[C@H](O)C1CC1 | 0.0 |
| O[C@@H](C1CC1)[C@H](O)C[C@H]1CO1 | 0.0 |
| O[C@@H](C1CC1)[C@H](O)C[C@@H]1CO1 | 0.1 |
| O[C@H](C[C@@H]1CO1)[C@H](O)C1CC1 | 0.7 |

## C7H9NO3 (±0.5 kcal/mol)

| isomer | enthalpy above the lowest of these (kcal/mol) |
| --- | --- |
| C=CCC(=O)O/N=C/C(C)=O | 0.0 |
| CC#CCC(=O)O/N=C/OC | 29.7 |